Isomers, computed (isolated molecules, 298.15 K)

C8H16N3O3P (±0.2 kcal/mol):

isomer: relative enthalpy (kcal/mol)
CP(C)N1CC[C@@H]1[C@@H](N)C(=O)O/C=N/O: 1.2
CP(C)N1CC[C@@H]1[C@@H](N)C(=O)O/C=N\O: 0.0
CP(C)N1CC[C@@H]1[C@H](N)C(=O)O/C=N/O: 1.2
CP(C)N1CC[C@@H]1[C@H](N)C(=O)O/C=N\O: 0.7

C8H14O2 (±0.5 kcal/mol):

C[C@@H]1CCC(=O)[C@H](CO)C1: 0.0
CC(=O)CC[C@@H](O)C1CC1: 24.3

C8H7F2NO (±0.5 kcal/mol):

O/N=C/c1ccc(C(F)F)cc1: 31.3
CC(=O)c1ncccc1C(F)F: 0.0
O/N=C/C(F)(F)c1ccccc1: 34.7
CC(=O)C(F)(F)c1cccnc1: 3.5
O/N=C/c1cccc(C(F)F)c1: 31.4

C15H20O3S2 (±0.3 kcal/mol):

CC[C@@H](Sc1ccccc1C)[C@@H]1CCO[C@H](C(=O)O)S1: 0.7
CC[C@@H](Sc1ccccc1C)[C@H]1CCO[C@H](C(=O)O)S1: 2.8
CC[C@@H](Sc1ccccc1C)[C@@H]1CCO[C@@H](C(=O)O)S1: 0.0
CC[C@@H](Sc1ccccc1C)[C@H]1CCO[C@@H](C(=O)O)S1: 1.6

C7H13N (±0.4 kcal/mol):

C=CCCN(C)C=C: 7.3
C=CC/C=C/N(C)C: 8.0
CC/C=N/CC1CC1: 3.6
C=CCN/C=C/CC: 2.4
C=C(C)/C=C/N(C)C: 0.0
C=CN[C@@H](C=C)CC: 1.0

C6H9NOS (±0.4 kcal/mol):

C[C@@]1(S)COC[C@@H]1C#N: 11.7
COc1ccsc1CN: 17.1
OCCCc1cscn1: 0.0
CS[C@@]1(C#N)CCCO1: 13.9

C11H10N10O2S (±0.3 kcal/mol):

NNc1ccc2nnn(C(=O)Nc3ncnnc3S/C=N\O)c2c1: 0.0
NNc1ccc2nnn(C(=O)Nc3ncnnc3S/C=N/O)c2c1: 3.1

C2H7BrO2Si (±0.3 kcal/mol):

CO[SiH2]OCBr: 0.0
OC(O)(Br)C[SiH3]: 39.2
COCO[SiH2]Br: 0.6